Enthalpies of isomers (calculated, gas phase, 298.15 K)

C8H9N (±0.4 kcal/mol):

isomer: enthalpy above the lowest of these (kcal/mol)
N#CC1=C[C@H]2CC[C@@H]1C2: 0.0
C=CC1=CCC[C@H]1C#N: 5.0
C#C[C@H]1CC[C@H](C#N)C1: 23.1
C=C(C)C1=C[C@H](C#N)C1: 24.9
C=C/C(=C\C#N)C1CC1: 26.1
C=C(C)[C@H]1C=C(C#N)C1: 29.0
C=C[C@H]1C=C(CC#N)C1: 32.6
N#CC[C@H]1C=C1C1CC1: 57.6

C8H12O3 (±0.2 kcal/mol):

O=C1OC[C@H](CO)[C@H]1C1CC1: 0.0
O=C1OC[C@H](CO)[C@@H]1C1CC1: 0.9

C5H5N5O (±0.2 kcal/mol):

Cc1nc(/C=N/O)nn1C#N: 0.0
Cc1nc(/C=N\O)nn1C#N: 1.3

C8H15NO3 (±0.5 kcal/mol):

COC(=O)CC(C)(C)NC(C)=O: 0.0
COC(=O)C(C)(C)CNC(C)=O: 0.2

C13H14FNO (±0.7 kcal/mol):

NC(=O)[C@H]1C=CCC[C@@H]1c1ccc(F)cc1: 0.0
CC(=O)N/C=C(/c1ccc(F)cc1)C1CC1: 23.6
CC(=O)N/C(=C/c1ccc(F)cc1)C1CC1: 26.3

C7H11NO5S (±0.2 kcal/mol):

CC(=O)NC(=O)/C=C/[C@H](O)S(C)(=O)=O: 0.0
CC(=O)NC(=O)/C=C\[C@H](O)S(C)(=O)=O: 0.7

C13H10F3NS (±0.3 kcal/mol):

Cc1cc(F)cc2cnc(S/C=C/C(F)F)cc12: 0.0
Cc1cc(F)cc2cnc(S/C=C\C(F)F)cc12: 1.1

C4H7BrO2 (±0.17 kcal/mol):

O[C@H](Br)C[C@H]1CO1: 0.0
O[C@H](Br)C[C@@H]1CO1: 1.4